Geometry, calculated (isolated molecules, Å, at the energy minimum):

CCC[C@@]12CN(CCO)[C@H]1CCN[C@@H]2NC(=O)c1cccc(Br)c1, C18H26BrN3O2

Rotational constants (GHz): 0.246, 0.105, 0.085

50
CCC[C@@]12CN(CCO)[C@H]1CCN[C@@H]2NC(=O)c1cccc(Br)c1 C18H26BrN3O2
H 2.365 0.236 -1.480
H 1.309 3.143 -3.478
N -0.954 1.951 1.242
C 2.034 2.845 -1.461
H -1.062 0.332 2.642
H 1.193 0.515 3.490
H -5.196 -4.687 -0.972
H 2.168 -2.248 0.838
N -1.340 0.023 -0.245
H -1.940 2.174 1.241
H 0.538 1.800 -2.648
C -4.719 -1.379 -0.368
C -2.639 -2.453 -0.951
C -0.566 1.304 2.500
H 2.432 3.859 -1.397
C 0.955 1.073 2.583
C 0.933 2.808 -2.513
H 3.155 -1.483 2.106
H -0.897 1.956 3.307
C -5.384 -2.590 -0.505
H -6.449 -2.645 -0.334
H 1.492 2.020 2.599
C 1.744 -0.027 -0.628
H 4.711 0.034 0.551
H 2.868 2.222 -1.789
H -1.581 -2.423 -1.169
H 1.179 -0.942 -0.854
H 4.605 -2.745 0.552
C -2.686 0.028 -0.405
C -4.688 -3.741 -0.862
O -3.338 1.062 -0.402
C 1.596 2.434 -0.054
H 0.927 3.190 0.356
H -0.880 -0.849 -0.056
C 2.933 -1.479 1.037
C -0.629 1.278 -0.012
H -5.244 -0.474 -0.101
C -3.321 -3.654 -1.085
O 5.185 -0.804 0.506
H 3.960 -1.829 -0.813
C 4.195 -1.781 0.257
N 2.461 -0.155 0.680
H 0.101 3.457 -2.236
H 0.548 -0.585 1.368
C 1.213 0.300 1.319
C 0.881 1.072 0.038
H -0.940 1.953 -0.805
Br -2.365 -5.203 -1.591
C -3.344 -1.308 -0.581
H 2.481 2.411 0.582

C=CC/C=C/OCC, C7H12O

Rotational constants (GHz): 6.269, 0.704, 0.662

20
C=CC/C=C/OCC C7H12O
H 2.764 -0.750 -3.674
C 0.119 -0.636 -0.148
C 2.030 -1.238 -3.049
H -2.814 2.879 1.620
H -1.423 2.782 2.707
H 0.738 -1.067 1.825
C 0.119 -0.461 1.176
H -2.736 1.610 2.849
C 1.994 -1.039 -1.733
C -2.148 2.197 2.146
H -0.495 -0.025 -0.796
H 1.511 -2.239 -0.036
C 0.991 -1.666 -0.809
H 1.322 -1.898 -3.534
H 2.710 -0.367 -1.273
C -1.449 1.294 1.162
O -0.599 0.430 1.900
H -2.166 0.696 0.593
H -0.849 1.870 0.451
H 0.382 -2.373 -1.377

C=CC/C=C\OCC, C7H12O

Rotational constants (GHz): 6.014, 0.734, 0.683

20
C=CC/C=C\OCC C7H12O
H 3.013 -1.133 -1.591
C -0.775 1.524 0.203
H -2.624 0.758 -0.722
C -0.598 0.435 1.219
H 2.545 -1.719 0.790
H 1.284 -2.845 0.260
H -2.574 3.601 0.417
C 1.818 -1.927 0.000
C -2.965 2.714 -0.064
H 0.266 -1.403 1.816
H -0.458 2.482 0.623
H 1.763 -2.265 -2.116
C -2.203 1.636 -0.243
H -3.994 2.739 -0.395
H 3.222 -2.868 -1.317
C 2.496 -2.057 -1.340
C 0.177 -0.637 1.053
O 0.892 -0.849 -0.085
H -1.153 0.503 2.145
H -0.134 1.312 -0.654

CC(=O)[C@@H]1CCC[C@@H](Cl)O1, C7H11ClO2

Rotational constants (GHz): 1.822, 0.806, 0.657

21
CC(=O)[C@@H]1CCC[C@@H](Cl)O1 C7H11ClO2
H 0.395 -2.990 0.442
H 2.155 -1.404 -0.211
H -1.060 3.506 1.485
H -1.448 0.146 -0.499
O -1.713 1.158 2.107
H -0.707 -2.312 -0.746
H 1.866 0.277 -1.922
H 1.586 -2.222 -1.668
O 0.522 0.732 -0.535
C -0.617 0.287 0.205
H -1.238 -1.318 1.464
C -0.339 -1.015 0.932
H -0.900 3.039 -0.235
C -0.606 2.809 0.788
C -1.031 1.413 1.141
H 0.479 2.884 0.824
C 0.114 -2.070 -0.070
H 0.441 -0.838 1.676
Cl -0.188 -0.361 -2.842
C 1.295 -1.540 -0.871
C 0.994 -0.178 -1.465

C1CC[C@@H]2SCCCC[C@H]2NC1, C10H19NS

Rotational constants (GHz): 1.444, 0.587, 0.467

31
C1CC[C@@H]2SCCCC[C@H]2NC1 C10H19NS
C -2.756 -0.490 -0.307
H 0.510 -2.533 0.169
H -3.043 -0.191 0.703
H -3.522 -1.183 -0.659
H -2.049 0.534 -2.056
H 1.549 2.322 0.116
C 0.122 0.763 -0.017
C -0.224 -0.669 0.427
H 1.586 1.260 1.499
C -1.439 -1.264 -0.285
C 1.986 -1.507 1.124
H 3.777 -0.367 1.407
C 1.507 1.273 0.407
H -3.722 0.862 -1.691
H 3.520 1.211 -0.344
H 0.062 0.831 -1.106
H 2.332 -2.515 1.358
H -1.624 -2.238 0.180
C 3.149 -0.689 0.572
H -1.141 -1.468 -1.318
C -2.740 0.726 -1.233
S -1.076 1.934 0.702
H 3.769 -1.319 -0.069
H 2.393 0.206 -1.229
H -3.228 2.435 -0.008
C -2.371 2.042 -0.557
H 1.639 -1.068 2.067
C 2.681 0.524 -0.226
H -2.092 2.785 -1.303
H -0.437 -0.613 1.506
N 0.882 -1.594 0.171

C=CC(=O)/C=C/CO, C6H8O2

Rotational constants (GHz): 3.714, 1.104, 0.856

16
C=CC(=O)/C=C/CO C6H8O2
H -1.002 1.714 -2.900
H -0.770 -0.268 0.381
C 0.170 0.816 -1.327
H 2.244 0.044 0.071
H -3.218 1.143 -2.057
O 1.211 1.180 -1.851
C -2.331 0.847 -1.515
H 2.031 -1.943 1.610
C 1.316 -0.275 0.532
C -1.117 1.160 -1.977
C 1.428 -1.047 1.797
H 1.969 -0.441 2.532
H 0.243 -1.877 3.091
C 0.164 0.042 -0.061
O 0.141 -1.392 2.272
H -2.479 0.298 -0.598